Bond dissociation enthalpies, calculated (gas phase, 298.15 K, machine-learned potential, ±1.8 kJ/mol)

COC(=S)CCN:

bond: radicals formed, bond dissociation enthalpy (kJ/mol)
C-O: [CH3] (methyl radical) + NCCC([O])=S, 265.2
C-C: [CH2]C(=S)OC + [CH2]N, 303.9
C-N: [CH2]CC(=S)OC + [NH2] (amino radical), 364.1
C-H: COC(=S)[CH]CN + [H] (hydrogen atom), 371.1
C-C: CO[C]=S + [CH2]CN, 380.1
C-H: COC(=S)C[CH]N + [H] (hydrogen atom), 381.2
C-O: C[O] (methoxy radical) + NCC[C]=S, 401.8
C-H: [CH2]OC(=S)CCN + [H] (hydrogen atom), 419.5
N-H: COC(=S)CC[NH] + [H] (hydrogen atom), 421.9

COC(=S)CCl:

C-O: [CH3] (methyl radical) + [O]C(=S)CCl, 258.7
C-Cl: [CH2]C(=S)OC + [Cl] (chlorine atom), 294.2
C-C: CO[C]=S + [CH2]Cl, 355.0
C-H: COC(=S)[CH]Cl + [H] (hydrogen atom), 356.2
C-O: C[O] (methoxy radical) + S=[C]CCl, 400.1
C-H: [CH2]OC(=S)CCl + [H] (hydrogen atom), 416.1

COC(=S)COC(C)=O:

C-O: [CH3] (methyl radical) + CC(=O)OCC([O])=S, 266.5
C-O: [CH2]C(=S)OC + CC([O])=O, 319.6
C-C: CO[C]=S + [CH2]OC(C)=O, 366.2
C-H: COC(=S)[CH]OC(C)=O + [H] (hydrogen atom), 374.4
C-O: C[O] (methoxy radical) + CC(=O)OC[C]=S, 396.3
C-C: COC(=S)CO[C]=O + [CH3] (methyl radical), 402.2
C-H: [CH2]C(=O)OCC(=S)OC + [H] (hydrogen atom), 413.7
C-H: [CH2]OC(=S)COC(C)=O + [H] (hydrogen atom), 417.5
C-O: COC(=S)C[O] + C[C]=O (acetyl radical), 421.8